**Bond lengths and angles, computed (gas phase, atoms numbered as in the SMILES, hydrogens last)**

O=C(N[C@@H]1CCS[C@H]1OC(F)(F)F)c1cnon1:

bond: length (Å)
- O1=C2: 1.218
- C2-N3: 1.350
- N3-C4: 1.449
- C4-C5: 1.525
- C5-C6: 1.528
- C6-S7: 1.832
- S7-C8: 1.798
- C8-O9: 1.441
- O9-C10: 1.342
- C10-F11: 1.317
- C10-F12: 1.339
- C10-F13: 1.336
- C2-C14: 1.488
- C14:C15: 1.418
- C15:N16: 1.300
- N16:O17: 1.374
- O17:N18: 1.359
- C8-C4: 1.524
- N18:C14: 1.303

angle: value (degrees)
- O1-C2-N3: 124.8
- O1-C2-C14: 120.4
- N3-C2-C14: 114.8
- C2-N3-C4: 120.9
- N3-C4-C5: 112.3
- N3-C4-C8: 108.6
- C5-C4-C8: 104.9
- C4-C5-C6: 106.8
- C5-C6-S7: 106.5
- C6-S7-C8: 94.0
- S7-C8-O9: 110.3
- S7-C8-C4: 105.6
- O9-C8-C4: 108.6
- C8-O9-C10: 115.0

O=C(O)CC[C@@H](O)c1ccc([N+](=O)[O-])cc1:

bond: length (Å)
- O1=C2: 1.208
- C2-O3: 1.341
- C2-C4: 1.503
- C4-C5: 1.523
- C5-C6: 1.533
- C6-O7: 1.411
- C6-C8: 1.511
- C8:C9: 1.397
- C9:C10: 1.386
- C10:C11: 1.388
- C11-N12: 1.467
- N12=O13: 1.222
- N12-O14: 1.223
- C11:C15: 1.384
- C15:C16: 1.390
- C16:C8: 1.393

angle: value (degrees)
- O1-C2-O3: 122.2
- O1-C2-C4: 126.0
- O3-C2-C4: 111.7
- C2-C4-C5: 113.4
- C4-C5-C6: 114.1
- C5-C6-O7: 112.2
- C5-C6-C8: 111.2
- O7-C6-C8: 108.7
- C6-C8-C9: 119.3
- C6-C8-C16: 121.4
- C9-C8-C16: 119.3
- C8-C9-C10: 121.0
- C9-C10-C11: 118.3
- C10-C11-N12: 118.8

C[Si](C)(C)[C@@H]1CC[C@@H](C(F)F)C1=O:

bond: length (Å)
- C1-Si2: 1.868
- Si2-C3: 1.867
- Si2-C4: 1.860
- Si2-C5: 1.895
- C5-C6: 1.538
- C6-C7: 1.536
- C7-C8: 1.524
- C8-C9: 1.504
- C9-F10: 1.361
- C9-F11: 1.361
- C8-C12: 1.531
- C12=O13: 1.209
- C12-C5: 1.511

angle: value (degrees)
- C1-Si2-C3: 110.2
- C1-Si2-C4: 110.7
- C1-Si2-C5: 107.8
- C3-Si2-C4: 111.0
- C3-Si2-C5: 107.6
- C4-Si2-C5: 109.5
- Si2-C5-C6: 115.6
- Si2-C5-C12: 112.0
- C6-C5-C12: 104.5
- C5-C6-C7: 105.2
- C6-C7-C8: 103.2
- C7-C8-C9: 116.5
- C7-C8-C12: 104.0
- C9-C8-C12: 111.3

C[Si](C)(C)[C@@H]1CC[C@H](C(F)F)C1=O:

bond: length (Å)
- C1-Si2: 1.860
- Si2-C3: 1.868
- Si2-C4: 1.866
- Si2-C5: 1.907
- C5-C6: 1.540
- C6-C7: 1.537
- C7-C8: 1.524
- C8-C9: 1.503
- C9-F10: 1.360
- C9-F11: 1.363
- C8-C12: 1.532
- C12=O13: 1.210
- C12-C5: 1.503

angle: value (degrees)
- C1-Si2-C3: 110.4
- C1-Si2-C4: 110.8
- C1-Si2-C5: 108.7
- C3-Si2-C4: 109.7
- C3-Si2-C5: 106.6
- C4-Si2-C5: 110.7
- Si2-C5-C6: 114.4
- Si2-C5-C12: 112.0
- C6-C5-C12: 104.8
- C5-C6-C7: 104.7
- C6-C7-C8: 103.7
- C7-C8-C9: 116.8
- C7-C8-C12: 104.6
- C9-C8-C12: 111.6